Distorted molecules, calculated positions (Å) and forces (kcal/mol/Å, ±0.2). Atoms in the order of the SMILES, hydrogens last

COP(=O)(OC)OC/C=C/CN

Energy above the relaxed shape: 11.4 kcal/mol

atom	x (Å)	y (Å)	z (Å)	Fx (kcal/mol/Å)	Fy (kcal/mol/Å)	Fz (kcal/mol/Å)
C1	1.515	-0.787	2.176	-55.9	3.9	-53.9
O2	0.289	-0.078	2.592	10.6	-12.6	-9.7
P3	-0.801	0.198	1.468	21.9	-19.1	-9.7
O4	-1.104	-0.915	0.559	3.3	7.6	10.6
O5	-2.001	0.737	2.294	-5.6	5.7	2.7
C6	-2.791	-0.216	2.979	-5.1	7.8	52.5
O7	-0.242	1.480	0.774	3.5	15.1	-2.9
C8	-0.588	1.765	-0.604	-19.3	-24.5	-1.2
C9	0.491	1.285	-1.498	21.7	10.2	-10.8
C10	0.373	0.270	-2.367	8.3	55.6	42.1
C11	1.440	-0.175	-3.201	1.3	-60.2	-72.8
N12	1.845	-1.585	-2.926	-14.3	2.1	-31.5
H13	1.216	-1.686	1.588	6.5	12.3	15.8
H14	2.074	-0.147	1.513	5.4	7.7	-3.1
H15	2.068	-1.009	3.016	20.1	-11.2	41.8
H16	-2.263	-0.592	3.892	-4.3	6.6	-19.1
H17	-3.069	-1.047	2.379	-3.8	-12.3	-16.8
H18	-3.678	0.312	3.353	5.2	-4.0	-8.1
H19	-0.731	2.825	-0.700	0.8	11.0	6.0
H20	-1.553	1.268	-0.824	12.3	4.9	-1.2
H21	1.442	1.866	-1.457	-16.3	-13.2	0.5
H22	-0.526	-0.234	-2.387	-43.2	-27.8	-3.0
H23	2.311	0.407	-3.160	25.4	22.9	7.6
H24	1.135	-0.168	-4.309	7.0	1.1	33.6
H25	2.048	-1.677	-1.963	2.3	-4.5	24.0
H26	1.091	-2.248	-3.158	12.3	15.0	6.6

Bond to hydrogen, length, relaxed length, force on H away from its neighbour:
C1–H13 1.115 1.088 -20.0
C1–H14 1.078 1.089 9.3
C1–H15 1.030 1.084 47.3
C6–H16 1.120 1.087 -19.8
C6–H17 1.062 1.087 20.1
C6–H18 1.098 1.084 -8.9
C8–H19 1.074 1.088 10.2
C8–H20 1.108 1.088 -12.7
C9–H21 1.115 1.085 -20.8
C10–H22 1.031 1.087 51.3
C11–H23 1.048 1.091 34.1
C11–H24 1.149 1.091 -34.2
N12–H25 0.988 1.012 24.3
N12–H26 1.030 1.012 -20.1

CCC(=O)OC(=O)COC(F)(F)F

Energy above the relaxed shape: 8.7 kcal/mol

atom	x (Å)	y (Å)	z (Å)	Fx (kcal/mol/Å)	Fy (kcal/mol/Å)	Fz (kcal/mol/Å)
C1	-2.814	-0.776	1.165	33.8	16.5	44.4
C2	-1.298	-1.031	1.216	-19.6	-42.6	-28.1
C3	-0.497	0.165	1.036	28.6	64.2	-10.3
O4	-0.869	1.312	0.871	6.3	-38.4	4.9
O5	0.881	-0.118	1.134	-12.5	-1.9	-5.0
C6	1.779	0.819	0.663	3.9	28.6	24.3
O7	2.717	1.159	1.341	-20.0	-14.3	-21.5
C8	1.475	1.461	-0.702	44.9	-31.7	5.6
O9	0.689	0.605	-1.489	-23.5	-14.5	-27.3
C10	1.314	-0.339	-2.243	62.1	59.2	29.3
F11	0.485	-1.106	-2.805	-35.9	-23.3	-22.3
F12	2.117	0.262	-3.190	-18.9	-16.4	16.5
F13	2.136	-1.060	-1.465	2.5	-3.7	-5.4
H14	-3.037	-0.096	2.012	-5.2	-5.4	-15.8
H15	-3.046	-0.317	0.241	-12.0	9.7	-18.2
H16	-3.343	-1.687	1.328	-8.8	-13.6	-2.7
H17	-0.962	-1.512	2.122	-0.9	-3.9	7.9
H18	-1.034	-1.752	0.389	0.3	16.3	17.2
H19	0.944	2.371	-0.576	-10.4	14.6	4.0
H20	2.470	1.645	-1.154	-14.4	0.7	2.3

Bond to hydrogen, length, relaxed length, force on H away from its neighbour:
C1–H14 1.109 1.088 -14.3
C1–H15 1.057 1.087 22.7
C1–H16 1.066 1.088 15.6
C2–H17 1.079 1.090 8.1
C2–H18 1.128 1.092 -22.9
C8–H19 1.061 1.085 18.2
C8–H20 1.108 1.087 -13.8

C=C(C)/C=C\C=C\C(C)=O

Energy above the relaxed shape: 11.3 kcal/mol

atom	x (Å)	y (Å)	z (Å)	Fx (kcal/mol/Å)	Fy (kcal/mol/Å)	Fz (kcal/mol/Å)
C1	0.362	2.307	-2.919	13.5	99.8	-127.2
C2	0.262	1.545	-1.948	-14.8	-139.7	179.2
C3	1.464	1.154	-1.038	-8.6	15.5	-22.9
C4	-1.066	0.927	-1.569	10.5	17.1	-19.1
C5	-1.487	0.085	-0.599	7.3	3.7	-2.8
C6	-0.736	-0.542	0.468	0.8	-0.7	1.7
C7	-1.317	-1.363	1.363	-0.7	-0.2	0.0
C8	-0.601	-2.023	2.470	0.4	-0.1	-0.2
C9	0.881	-1.784	2.633	-0.1	0.3	0.1
O10	-1.208	-2.750	3.236	0.0	0.2	-0.2
H11	1.310	2.749	-3.190	-0.6	1.7	-2.5
H12	-0.497	2.553	-3.527	0.3	2.2	-2.6
H13	1.329	1.463	0.000	-3.9	1.7	-2.7
H14	1.672	0.084	-1.044	-3.6	0.9	-3.4
H15	2.335	1.672	-1.433	4.1	-1.1	2.7
H16	-1.833	1.261	-2.259	-4.2	-1.6	0.8
H17	-2.541	-0.168	-0.611	-0.3	0.5	-0.8
H18	0.321	-0.345	0.554	-0.3	0.0	-0.2
H19	-2.377	-1.584	1.310	0.3	0.1	0.0
H20	1.083	-0.724	2.787	0.0	-0.3	-0.1
H21	1.422	-2.100	1.741	-0.1	0.0	0.1
H22	1.231	-2.349	3.491	0.1	0.0	0.0

Bond to hydrogen, length, relaxed length, force on H away from its neighbour:
C1–H11 1.081 1.081 0.8
C1–H12 1.081 1.081 1.7
C3–H13 1.091 1.091 -1.6
C3–H14 1.090 1.090 -1.6
C3–H15 1.088 1.088 1.8
C4–H16 1.084 1.084 2.0
C5–H17 1.084 1.084 0.2
C6–H18 1.079 1.079 -0.3
C7–H19 1.084 1.084 -0.3
C9–H20 1.090 1.090 -0.3
C9–H21 1.090 1.090 -0.1
C9–H22 1.085 1.085 0.0

C=C[C@@H](O)OC/C=C/C1CC1

Energy above the relaxed shape: 197.6 kcal/mol

atom	x (Å)	y (Å)	z (Å)	Fx (kcal/mol/Å)	Fy (kcal/mol/Å)	Fz (kcal/mol/Å)
C1	3.338	-1.516	-1.604	-199.1	294.6	63.6
C2	3.099	-0.622	-0.522	-5.0	-86.9	5.7
C3	1.777	0.204	-0.391	280.9	-45.0	374.0
O4	2.363	1.617	0.288	58.4	-33.4	-83.1
O5	1.393	0.413	-1.425	-188.6	64.2	-390.6
C6	0.155	1.013	-1.463	-69.3	187.4	-51.2
C7	-1.067	0.478	-0.879	-6.1	-74.2	78.4
C8	-1.627	1.024	0.281	-29.2	-179.5	-106.7
C9	-2.714	0.294	0.944	-35.8	86.0	80.2
C10	-2.893	-1.117	0.965	-129.2	-124.2	-30.2
C11	-2.464	-0.620	2.240	84.9	-3.2	12.6
H12	2.706	-1.286	-2.374	-22.7	-10.3	-56.0
H13	3.909	-2.156	-1.423	204.2	-224.6	36.8
H14	3.615	-0.919	0.442	-12.7	21.0	-25.3
H15	1.219	-0.105	0.450	-27.9	-11.7	16.5
H16	3.183	1.672	-0.437	-68.6	7.4	70.2
H17	0.249	2.279	-1.033	3.7	-87.0	-12.7
H18	-0.247	1.419	-2.478	43.6	-36.9	15.8
H19	-1.282	-0.674	-1.133	2.2	64.0	8.7
H20	-1.348	1.892	0.559	42.7	135.5	49.6
H21	-3.560	0.993	1.373	27.9	-35.5	-37.8
H22	-4.091	-1.610	1.083	76.5	39.1	-23.2
H23	-2.306	-1.839	0.319	-11.0	27.6	25.6
H24	-1.447	-0.942	2.422	15.6	12.9	-8.0
H25	-2.843	-0.660	3.251	-35.5	12.6	-12.9

Bond to hydrogen, length, relaxed length, force on H away from its neighbour:
C1–H12 1.022 1.079 53.9
C1–H13 0.877 1.080 304.6
C2–H14 1.133 1.084 -32.8
C3–H15 1.056 1.094 31.3
O4–H16 1.096 0.962 -97.4
C6–H17 1.340 1.092 -86.0
C6–H18 1.165 1.089 -41.7
C7–H19 1.199 1.084 -63.7
C8–H20 0.953 1.086 150.4
C9–H21 1.178 1.082 -54.9
C10–H22 1.301 1.080 -87.4
C10–H23 1.133 1.077 -37.9
C11–H24 1.082 1.079 9.5
C11–H25 1.080 1.080 -0.1

CS(=O)(=O)[C@@H](O)CO

Energy above the relaxed shape: 22.7 kcal/mol

atom	x (Å)	y (Å)	z (Å)	Fx (kcal/mol/Å)	Fy (kcal/mol/Å)	Fz (kcal/mol/Å)
C1	-1.225	0.374	-1.877	-34.4	19.5	-25.4
S2	0.175	0.484	-0.887	69.4	114.7	-26.1
O3	1.141	-0.490	-1.312	-2.6	-20.0	7.7
O4	0.666	1.908	-0.938	-32.6	-70.8	7.9
C5	-0.357	0.185	0.754	24.6	-11.6	56.3
O6	-1.135	-0.950	0.747	6.4	-54.7	9.3
C7	0.927	-0.046	1.692	61.4	19.3	-164.4
O8	1.494	-1.336	1.376	-16.6	12.0	19.3
H9	-1.917	1.188	-1.478	17.6	-24.4	-18.2
H10	-0.878	0.615	-2.964	-15.6	-12.7	47.6
H11	-1.695	-0.620	-1.739	7.7	14.5	-8.9
H12	-0.930	1.024	1.178	4.0	-2.4	-14.4
H13	-0.537	-1.761	0.890	-21.5	42.6	-6.2
H14	0.676	-0.070	2.633	-35.5	-0.9	113.9
H15	1.720	0.783	1.481	-35.0	-29.2	10.4
H16	1.805	-1.311	0.471	2.7	4.0	-8.8

Bond to hydrogen, length, relaxed length, force on H away from its neighbour:
C1–H9 1.140 1.086 -34.5
C1–H10 1.166 1.087 -51.6
C1–H11 1.108 1.084 -17.4
C5–H12 1.101 1.090 -9.5
O6–H13 1.018 0.968 -47.5
C7–H14 0.974 1.088 119.2
C7–H15 1.166 1.092 -46.4
O8–H16 0.957 0.965 9.3

F/C=C(/c1ccc(Cl)cc1)C1CC1

Energy above the relaxed shape: 193.0 kcal/mol

atom	x (Å)	y (Å)	z (Å)	Fx (kcal/mol/Å)	Fy (kcal/mol/Å)	Fz (kcal/mol/Å)
F1	-0.983	-1.898	2.727	33.4	-20.7	-43.3
C2	-0.308	-1.917	1.462	-182.7	275.1	33.6
C3	-0.639	-0.595	0.716	122.4	-176.1	89.1
C4	0.181	-0.438	-0.435	-77.5	62.5	-47.0
C5	-0.329	0.384	-1.510	-94.5	-9.6	120.3
C6	0.273	0.512	-2.613	109.0	-19.8	-190.8
C7	1.652	-0.200	-2.999	-203.5	10.0	333.8
Cl8	2.201	-0.051	-4.344	110.4	18.1	-231.6
C9	2.031	-0.916	-1.797	140.2	-7.3	-223.2
C10	1.300	-1.077	-0.733	2.7	-14.3	58.8
C11	-1.259	0.473	1.387	-114.4	37.5	-14.8
C12	-0.730	1.916	1.463	-136.9	-51.5	40.3
C13	-1.103	1.109	2.800	280.9	-50.2	-254.2
H14	0.264	-2.644	1.294	95.4	-135.9	-32.9
H15	-1.388	0.807	-1.550	34.1	-14.0	20.6
H16	-0.341	0.869	-3.474	23.6	5.0	12.4
H17	3.093	-1.512	-2.158	-64.8	28.7	48.6
H18	1.773	-1.625	-0.021	22.5	-40.6	52.2
H19	-2.415	0.204	0.915	53.3	44.7	41.4
H20	-1.422	2.644	1.060	-6.9	0.7	12.0
H21	0.169	2.130	1.118	102.2	8.8	-16.3
H22	-1.837	1.215	3.260	-261.1	50.3	167.0
H23	-0.230	0.665	3.197	12.2	-1.3	23.9

Bond to hydrogen, length, relaxed length, force on H away from its neighbour:
C2–H14 0.940 1.080 169.0
C5–H15 1.141 1.082 -37.6
C6–H16 1.116 1.080 -20.9
C9–H17 1.270 1.080 -81.5
C10–H18 1.015 1.081 69.0
C11–H19 1.277 1.082 -73.0
C12–H20 1.082 1.078 0.4
C12–H21 0.986 1.080 100.8
C13–H22 0.873 1.079 313.7
C13–H23 1.057 1.078 19.6